**Geometry, calculated (gas phase, Å, at the energy minimum)**

**CS[C@@H]1CC[C@H](SCC2CCC2)[C@@H]2CCCC[C@H]2O1, C16H28OS2**

Rotational constants (GHz): 0.579, 0.157, 0.136

47
C16H28OS2
C -3.771 1.007 3.926
S -2.475 2.080 3.282
C -1.173 0.820 3.074
C 0.157 1.516 2.777
C 0.439 1.869 1.316
C 0.626 0.606 0.465
S 1.929 0.940 -0.757
C 2.128 -0.707 -1.474
C 3.286 -0.702 -2.455
C 3.614 -2.122 -2.980
C 4.746 -2.217 -1.932
C 4.677 -0.681 -1.773
C -0.678 0.052 -0.133
C -1.120 0.664 -1.463
C -2.335 -0.081 -2.008
C -3.491 -0.079 -1.013
C -3.049 -0.581 0.359
C -1.845 0.209 0.842
O -1.517 -0.210 2.167
H -3.491 0.613 4.900
H -4.670 1.610 4.027
H -3.960 0.188 3.238
H -1.097 0.309 4.034
H 0.955 0.850 3.113
H 0.211 2.413 3.395
H -0.340 2.509 0.898
H 1.361 2.451 1.297
H 1.032 -0.168 1.120
H 2.310 -1.423 -0.667
H 1.211 -1.000 -1.988
H 3.114 0.060 -3.215
H 4.006 -2.091 -3.995
H 2.816 -2.861 -2.932
H 4.424 -2.735 -1.030
H 5.691 -2.643 -2.258
H 5.417 -0.179 -2.393
H 4.718 -0.268 -0.767
H -0.529 -1.022 -0.296
H -1.366 1.721 -1.315
H -0.303 0.640 -2.183
H -2.045 -1.115 -2.221
H -2.653 0.358 -2.955
H -3.870 0.942 -0.909
H -4.316 -0.687 -1.386
H -2.782 -1.640 0.315
H -3.859 -0.478 1.081
H -2.132 1.264 0.876

**COCCC(=O)O/N=C/SC, C6H11NO3S**

Rotational constants (GHz): 4.512, 0.264, 0.251

22
C6H11NO3S
C 2.398 -2.038 3.548
O 2.438 -1.405 2.291
C 1.148 -1.037 1.859
C 1.298 -0.375 0.509
C -0.034 0.057 -0.040
O -1.089 -0.035 0.515
O 0.153 0.579 -1.288
N -1.062 1.039 -1.867
C -0.803 1.454 -3.047
S -2.038 2.098 -4.069
C -3.462 1.938 -2.982
H 1.976 -1.375 4.310
H 1.798 -2.952 3.510
H 3.419 -2.290 3.818
H 0.683 -0.350 2.573
H 0.501 -1.917 1.784
H 1.946 0.498 0.586
H 1.772 -1.055 -0.198
H 0.195 1.427 -3.473
H -3.614 0.897 -2.716
H -3.312 2.525 -2.081
H -4.312 2.316 -3.543

**C#C[C@@H]1NS[C@@H]2N[C@@H](OC)CC[C@@]12NN, C9H16N4OS**

Rotational constants (GHz): 0.924, 0.427, 0.368

31
C9H16N4OS
C 3.700 -2.374 -0.278
C 2.566 -2.059 -0.533
C 1.185 -1.686 -0.819
N 0.981 -1.525 -2.278
S -0.509 -0.645 -2.497
C -0.665 -0.178 -0.747
N -1.103 1.167 -0.405
C -1.437 1.199 1.016
O -2.483 0.314 1.394
C -3.714 0.601 0.769
C -0.229 0.804 1.861
C 0.477 -0.475 1.376
C 0.728 -0.391 -0.130
N 1.675 0.707 -0.315
N 2.122 0.931 -1.659
H 4.700 -2.652 -0.057
H 0.524 -2.487 -0.476
H 1.705 -0.867 -2.556
H -1.341 -0.912 -0.301
H -1.887 1.469 -0.967
H -1.750 2.223 1.245
H -3.705 0.341 -0.293
H -3.972 1.660 0.873
H -4.471 0.001 1.264
H 0.474 1.637 1.870
H -0.574 0.671 2.884
H -0.155 -1.340 1.582
H 1.421 -0.604 1.904
H 1.208 1.546 0.005
H 3.034 1.358 -1.588
H 1.499 1.568 -2.143

**C#C[C@@H]1NS[C@@H]2N[C@H](OC)CC[C@]12NN, C9H16N4OS**

Rotational constants (GHz): 0.719, 0.458, 0.423

31
C9H16N4OS
C 0.279 3.179 -0.122
C -0.165 2.212 -0.689
C -0.710 1.061 -1.402
N -2.138 0.893 -1.063
S -2.515 -0.745 -1.391
C -0.961 -1.284 -0.623
N -1.084 -1.110 0.814
C 0.168 -1.277 1.546
O -0.106 -1.322 2.922
C -0.546 -0.102 3.497
C 1.102 -0.166 1.116
C 1.348 -0.253 -0.384
C 0.071 -0.314 -1.226
N 0.427 -0.875 -2.536
N 1.326 -0.092 -3.313
H 0.666 4.031 0.380
H -0.681 1.290 -2.470
H -2.238 1.019 -0.060
H -0.724 -2.305 -0.940
H -1.758 -1.778 1.170
H 0.633 -2.249 1.338
H 0.280 0.601 3.617
H -1.332 0.361 2.901
H -0.938 -0.355 4.478
H 0.654 0.794 1.367
H 2.047 -0.255 1.653
H 1.904 -1.168 -0.606
H 1.963 0.587 -0.706
H -0.418 -0.976 -3.086
H 1.182 0.905 -3.173
H 2.265 -0.307 -3.008

**CP(C)C(=O)CCC(=O)c1ccc(C#N)cc1, C13H14NO2P**

Rotational constants (GHz): 1.325, 0.154, 0.150

31
C13H14NO2P
C 0.355 -3.527 2.862
P 0.507 -3.921 1.083
C 2.205 -3.302 0.730
C -0.490 -2.505 0.422
O -1.338 -1.960 1.099
C -0.302 -2.128 -1.039
C -0.759 -0.707 -1.299
C 0.125 0.289 -0.581
O 1.100 -0.075 0.044
C -0.218 1.744 -0.661
C -1.321 2.209 -1.375
C -1.602 3.568 -1.425
C -0.773 4.466 -0.753
C -1.061 5.871 -0.799
N -1.292 7.005 -0.837
C 0.334 4.008 -0.034
C 0.606 2.652 0.008
H 0.666 -2.506 3.075
H -0.684 -3.647 3.162
H 0.966 -4.226 3.431
H 2.897 -3.885 1.337
H 2.460 -3.471 -0.314
H 2.317 -2.244 0.964
H -0.898 -2.832 -1.626
H 0.738 -2.265 -1.327
H -1.784 -0.572 -0.951
H -0.747 -0.479 -2.367
H -1.971 1.519 -1.893
H -2.456 3.935 -1.975
H 0.966 4.715 0.483
H 1.455 2.271 0.557